# Conformers of CN[C@@H]1NCC[C@@H](C(=O)O[C@]2(N)CC[C@]3(Cl)CCN[C@@]32SC)O1, calculated (isolated molecules, atoms numbered as in the SMILES, hydrogens last, ±0.004 eV)

conformer,shape,ΔE (eV)
1,C1-N2-C3-N4 -170°; C6-C7-C8-O9 -90°; C7-C8-O10-C11 -173°; C8-O10-C11-N12 60°; O10-C11-N12-H35 -89°; N2 on C3 axial; C8 on C7 equatorial,0.000
2,C1-N2-C3-N4 -66°; C6-C7-C8-O9 -60°; C7-C8-O10-C11 -179°; C8-O10-C11-N12 62°; O10-C11-N12-H35 -60°; N2 on C3 axial; C8 on C7 equatorial,0.046
3,C1-N2-C3-N4 -171°; C6-C7-C8-O9 -96°; C7-C8-O10-C11 -174°; C8-O10-C11-N12 -62°; O10-C11-N12-H35 -60°; N2 on C3 axial; C8 on C7 equatorial,0.121
4,C1-N2-C3-N4 -64°; C6-C7-C8-O9 -74°; C7-C8-O10-C11 -179°; C8-O10-C11-N12 57°; O10-C11-N12-H35 74°; N2 on C3 axial; C8 on C7 equatorial; hydrogen bond N12-H···O9 2.23 Å,0.138
5,C1-N2-C3-N4 -64°; C6-C7-C8-O9 -83°; C7-C8-O10-C11 -174°; C8-O10-C11-N12 -56°; O10-C11-N12-H35 64°; N2 on C3 axial; C8 on C7 equatorial; hydrogen bond N12-H···O9 2.21 Å,0.149